Conformers (calculated, isolated molecules, atoms numbered as in the SMILES, hydrogens last, ±0.1 kcal/mol):

c1ncc(CNc2conn2)[nH]1:

conformer	shape	energy above the lowest (kcal/mol)
1	C3-C4-C5-N6 -141°; C4-C5-N6-C7 70°; C5-N6-C7-C8 -23°	0.00
2	C3-C4-C5-N6 -102°; C4-C5-N6-C7 -71°; C5-N6-C7-C8 173°; hydrogen bond N12-H···N11 2.27 Å	0.02
3	C3-C4-C5-N6 -131°; C4-C5-N6-C7 -179°; C5-N6-C7-C8 15°	1.21
4	C3-C4-C5-N6 -126°; C4-C5-N6-C7 -177°; C5-N6-C7-C8 -154°	2.19
5	C3-C4-C5-N6 27°; C4-C5-N6-C7 73°; C5-N6-C7-C8 -32°	3.07

CNc1ccc(Oc2cccc(C(=O)O)c2NO)c(N(C)C)n1:

conformer	shape	energy above the lowest (kcal/mol)
1	C1-N2-C3-C4 -166°; C5-C6-O7-C8 48°; C6-O7-C8-C9 -110°; C11-C12-C13-O14 173°; C12-C13-O15-H33 180°; hydrogen bond N17-H···O14 1.93 Å	0.00
2	C1-N2-C3-C4 168°; C5-C6-O7-C8 -112°; C6-O7-C8-C9 12°; C11-C12-C13-O14 -163°; C12-C13-O15-H33 -177°; hydrogen bond O18-H···O14 1.84 Å	2.17
3	C1-N2-C3-C4 167°; C5-C6-O7-C8 -107°; C6-O7-C8-C9 6°; C11-C12-C13-O14 -164°; C12-C13-O15-H33 -177°; hydrogen bond O18-H···O14 1.85 Å	2.17
4	C1-N2-C3-C4 -167°; C5-C6-O7-C8 -73°; C6-O7-C8-C9 -13°; C11-C12-C13-O14 -165°; C12-C13-O15-H33 -177°; hydrogen bond O18-H···O14 1.84 Å	3.56
5	C1-N2-C3-C4 168°; C5-C6-O7-C8 -71°; C6-O7-C8-C9 -12°; C11-C12-C13-O14 164°; C12-C13-O15-H33 177°; hydrogen bond O18-H···O14 1.85 Å	3.62

Cc1cncc(C=O)c1N:

conformer	shape	energy above the lowest (kcal/mol)
1	C5-C6-C7-O8 -180°; C6-C9-N10-H17 -178°; hydrogen bond N10-H···O8 1.96 Å	0.00
2	C5-C6-C7-O8 7°; C6-C9-N10-H17 163°	7.90

NC[C@H](O)/C=C/Br:

conformer	shape	energy above the lowest (kcal/mol)
1	H8-N1-C2-C3 76°; N1-C2-C3-O4 53°; C2-C3-O4-H13 -34°; C2-C3-C5-C6 120°; hydrogen bond O4-H···N1 2.13 Å	0.00
2	H8-N1-C2-C3 161°; N1-C2-C3-O4 -54°; C2-C3-O4-H13 38°; C2-C3-C5-C6 120°; hydrogen bond O4-H···N1 2.16 Å	0.15
3	H8-N1-C2-C3 161°; N1-C2-C3-O4 -52°; C2-C3-O4-H13 36°; C2-C3-C5-C6 -113°; hydrogen bond O4-H···N1 2.13 Å	0.87
4	H8-N1-C2-C3 85°; N1-C2-C3-O4 55°; C2-C3-O4-H13 -39°; C2-C3-C5-C6 -114°; hydrogen bond O4-H···N1 2.18 Å	1.60
5	H8-N1-C2-C3 61°; N1-C2-C3-O4 -63°; C2-C3-O4-H13 178°; C2-C3-C5-C6 -122°	2.14

NC[C@H](O)/C=C\Br:

conformer	shape	energy above the lowest (kcal/mol)
1	H8-N1-C2-C3 161°; N1-C2-C3-O4 -54°; C2-C3-O4-H13 39°; C2-C3-C5-C6 -85°; hydrogen bond O4-H···N1 2.17 Å	0.00
2	H8-N1-C2-C3 81°; N1-C2-C3-O4 55°; C2-C3-O4-H13 -38°; C2-C3-C5-C6 -83°; hydrogen bond O4-H···N1 2.18 Å	0.82
3	H8-N1-C2-C3 -64°; N1-C2-C3-O4 -59°; C2-C3-O4-H13 173°; C2-C3-C5-C6 -103°	1.97
4	H8-N1-C2-C3 178°; N1-C2-C3-O4 62°; C2-C3-O4-H13 -177°; C2-C3-C5-C6 -126°	2.06
5	H8-N1-C2-C3 61°; N1-C2-C3-O4 -63°; C2-C3-O4-H13 171°; C2-C3-C5-C6 -118°	2.26

C=CCCN(C=O)CNC(C)=O:

conformer	shape	energy above the lowest (kcal/mol)
1	C1-C2-C3-C4 -114°; C2-C3-C4-N5 62°; C3-C4-N5-C6 -108°; C4-N5-C6-O7 -178°; C4-N5-C8-N9 111°	0.00
2	C1-C2-C3-C4 -116°; C2-C3-C4-N5 -62°; C3-C4-N5-C6 109°; C4-N5-C6-O7 176°; C4-N5-C8-N9 -108°	0.16
3	C1-C2-C3-C4 118°; C2-C3-C4-N5 177°; C3-C4-N5-C6 113°; C4-N5-C6-O7 174°; C4-N5-C8-N9 -104°	0.25
4	C1-C2-C3-C4 -110°; C2-C3-C4-N5 -177°; C3-C4-N5-C6 117°; C4-N5-C6-O7 172°; C4-N5-C8-N9 -102°	0.61
5	C1-C2-C3-C4 -110°; C2-C3-C4-N5 -59°; C3-C4-N5-C6 -96°; C4-N5-C6-O7 -176°; C4-N5-C8-N9 108°	1.02